# Calculated bond strengths of O=C(O)Cc1cc(OC(F)(F)F)[nH]n1 (isolated molecules, 298.15 K, ±0.03 eV)

bond: radicals formed | bond dissociation enthalpy (eV)
- C-O: [O]c1cc(CC(=O)O)n[nH]1 + F[C](F)F | 3.013
- C-C: O=[C]O + [CH2]c1cc(OC(F)(F)F)[nH]n1 | 3.562
- C-H: O=C(O)[CH]c1cc(OC(F)(F)F)[nH]n1 + [H] (hydrogen atom) | 3.693
- N-H: O=C(O)CC1=N[N]C(OC(F)(F)F)=C1 + [H] (hydrogen atom) | 4.343
- C-C: [CH2]C(=O)O + FC(F)(F)Oc1c[c]n[nH]1 | 4.541
- C-O: O=[C]Cc1cc(OC(F)(F)F)[nH]n1 + [OH] (hydroxyl radical) | 4.745
- O-H: [O]C(=O)Cc1cc(OC(F)(F)F)[nH]n1 + [H] (hydrogen atom) | 4.762
- C-O: O=C(O)Cc1c[c][nH]n1 + [O]C(F)(F)F | 4.926
- C-H: O=C(O)Cc1[c]c(OC(F)(F)F)[nH]n1 + [H] (hydrogen atom) | 5.309
- C-F: O=C(O)Cc1cc(O[C](F)F)[nH]n1 + [F] (fluorine atom) | 5.537